**Bonds broken and formed (computed, isolated molecules, 298.15 K, bond dissociation enthalpies in kJ/mol, machine-learned potential, ±1.8 kJ/mol)**

C=C(C)C(C)O + [H][H] (hydrogen) → C=C(C)CO + C (methane)
Broken: C-C in C=C(C)C(C)O 307.0, H-H in [H][H] (hydrogen) 435.4
Formed: C-H in C=C(C)CO 341.3, C-H in C (methane) 438.0
ΔH = 742.4 - 779.3 = -36.9 kJ/mol